# Proton affinities (computed, isolated molecules, 298.15 K, machine-learned potential, ±0.02 eV)

## CC1CCNC(C)C1

| ion formed | atom | proton affinity (eV) |
| --- | --- | --- |
| CC1CC[NH2+]C(C)C1 | N | 9.983 |

## CC1CCNC2(S(N)(=O)=O)CCNCC12

| ion formed | atom | proton affinity (eV) |
| --- | --- | --- |
| CC1CCNC2(S(N)(=O)=O)CC[NH2+]CC12 | N | 9.948 |
| CC1CC[NH2+]C2(S(N)(=O)=O)CCNCC12 | N | 9.747 |

## CC1CCNCC1(C)Br

| ion formed | atom | proton affinity (eV) |
| --- | --- | --- |
| CC1CC[NH2+]CC1(C)Br | N | 9.852 |

## CC1CCNCN1

| ion formed | atom | proton affinity (eV) |
| --- | --- | --- |
| CC1CCNC[NH2+]1 | N | 9.919 |
| CC1CC[NH2+]CN1 | N | 9.876 |

## CC1CCOC(C)C1

| ion formed | atom | proton affinity (eV) |
| --- | --- | --- |
| CC1CC[OH+]C(C)C1 | O | 8.737 |